Reaction energies, computed (gas phase, 298.15 K, from a machine-learned potential, ±3 kJ/mol)

reaction: type, heat of reaction (kJ/mol)
CC(C)(C)C1CC(C2CC2)CO1 + [H][H] → CCCC1COC(C(C)(C)C)C1: opening of the three-membered ring with hydrogen, -150
CC(C)(C)C1CC(C2CC2)CO1 + [H][H] → CC(C)C1COC(C(C)(C)C)C1: opening of the three-membered ring with hydrogen, -157